Calculated positions (Å), a molecule relaxed and distorted. Atoms in the order of the SMILES, hydrogens last

**C#C/C(CCCl)=N/O**

Relaxed:
14
positions
C 2.61 -0.25 -1.52
C 1.49 0.03 -1.19
C 0.18 0.36 -0.70
C -0.02 0.48 0.79
C -0.58 -0.83 1.34
Cl -0.78 -0.72 3.10
N -0.74 0.49 -1.58
O -1.96 0.78 -0.98
H 3.60 -0.49 -1.83
H -0.72 1.28 0.99
H 0.93 0.70 1.26
H 0.10 -1.66 1.15
H -1.55 -1.05 0.91
H -2.55 0.88 -1.73

1.10 eV higher:
14
positions
C 2.62 -0.21 -1.48
C 1.43 0.02 -1.27
C 0.19 0.32 -0.72
C -0.03 0.43 0.74
C -0.62 -0.82 1.37
Cl -0.77 -0.73 3.08
N -0.77 0.58 -1.52
O -1.96 0.77 -1.05
H 3.56 -0.59 -1.83
H -0.67 1.32 1.05
H 0.92 0.63 1.30
H 0.16 -1.60 1.12
H -1.51 -1.06 0.97
H -2.54 0.87 -1.68